Calculated reaction energies (isolated molecules, 298.15 K, machine-learned potential, ±0.7 kcal/mol):

| reaction | heat of reaction (kcal/mol) | Gibbs energy of reaction (kcal/mol) |
| --- | --- | --- |
| C=CCc1ncon1 + nitric acid, O[N+](=O)[O-] = C=CCc1noc([N+](=O)[O-])n1 + water, O | -15.6 | -14.4 |
| CC(=O)C1CCC(C(N)=O)CC1 + chlorine, ClCl = NC(=O)C1CCC(C(=O)CCl)CC1 + hydrogen chloride, Cl | -25.2 | -24.3 |
| CC(=O)COC(=O)NCCl + chlorine, ClCl = CC(=O)COC(=O)NC(Cl)Cl + hydrogen chloride, Cl | -25.0 | -24.4 |